## Geometry and vibrations (calculated, gas phase, Å, at the energy minimum)

### C#Cc1cccc(N[C@@H](/N=C\c2ccccc2)[C@@H]2CCCCN2)c1, C21H23N3

Vibrational wavenumbers, cm⁻¹: 22, 26, 31, 42, 62, 73, 90, 110, 139, 143, 149, 196, 206, 217, 248, 276, 296, 349, 365, 384, 400, 414, 440, 449, 457, 465, 472, 501, 527, 545, 557, 611, 617, 625, 627, 639, 654, 682, 699, 716, 726, 761, 776, 797, 816, 846, 852, 869, 876, 881, 883, 892, 929, 940, 950, 965, 977, 984, 1000, 1000, 1013, 1016, 1019, 1037, 1049, 1063, 1077, 1099, 1103, 1112, 1152, 1163, 1168, 1174, 1178, 1185, 1198, 1198, 1225, 1238, 1277, 1289, 1302, 1314, 1321, 1327, 1340, 1352, 1355, 1360, 1372, 1374, 1388, 1393, 1410, 1427, 1463, 1477, 1482, 1488, 1495, 1499, 1510, 1513, 1528, 1554, 1625, 1628, 1648, 1651, 1694, 2162, 2919, 2938, 3020, 3035, 3037, 3078, 3079, 3081, 3086, 3090, 3091, 3171, 3173, 3185, 3194, 3195, 3204, 3209, 3214, 3215, 3462, 3510, 3548
Zero-point energy: 249.4 kcal/mol
Entropy at 298.15 K (vibrations below 60 cm^-1 counted as 60): 628.7 J/(mol K)
Rotational constants (GHz): 0.260, 0.202, 0.136

47
C21H23N3
C -2.66 0.69 -1.50
H -2.00 0.35 1.88
N -1.99 -1.76 1.66
C 3.97 1.07 -0.87
C 1.74 -2.49 -0.79
C -0.36 -0.78 3.81
H 0.56 -0.81 4.39
H -0.45 -2.91 3.55
C -1.34 -0.46 1.53
H 3.60 -3.50 -1.05
C -2.35 -2.07 3.04
H -2.83 -1.74 1.08
H 5.14 3.01 -0.94
C 4.59 2.11 -0.91
C 1.83 -0.09 -0.67
H -1.78 4.98 -2.99
H 1.29 2.04 -3.54
H 0.41 0.54 2.27
H -3.69 0.70 -1.86
N -2.40 -0.17 -0.60
C -1.77 1.69 -2.12
H 1.17 -3.41 -0.77
C -1.08 -0.21 0.04
C -0.15 3.62 -3.32
C -0.50 1.35 -2.59
H 4.94 -1.40 -1.11
C 3.12 -2.54 -0.95
H 0.49 4.37 -3.78
H -0.55 0.73 -0.08
C -0.06 -0.44 2.35
H -0.68 -2.18 -0.28
H -2.86 -3.03 3.05
H 0.63 -1.18 1.95
C -1.42 3.96 -2.87
H -1.37 -2.33 4.94
H -3.04 -1.32 3.46
H -3.23 3.26 -1.95
C 1.07 -1.27 -0.65
C 3.87 -1.37 -0.98
H -0.98 0.01 4.24
H 1.37 0.88 -0.56
H -0.15 0.33 -2.51
C -1.10 -2.11 3.90
C 3.22 -0.15 -0.84
C 0.31 2.31 -3.19
N -0.32 -1.28 -0.57
C -2.23 3.00 -2.29

### C#Cc1cccc(NC[C@@]2(S)CCC[C@H](SC)C2)c1, C16H21NS2

Vibrational wavenumbers, cm⁻¹: 24, 32, 40, 52, 92, 118, 119, 144, 146, 172, 177, 213, 223, 244, 268, 277, 296, 316, 357, 364, 377, 406, 433, 468, 471, 478, 518, 542, 576, 592, 614, 625, 644, 657, 678, 699, 703, 748, 765, 790, 817, 872, 880, 882, 888, 900, 924, 929, 956, 973, 979, 983, 999, 1009, 1026, 1066, 1098, 1111, 1112, 1133, 1138, 1166, 1186, 1197, 1203, 1231, 1247, 1266, 1282, 1316, 1319, 1334, 1345, 1354, 1355, 1364, 1376, 1383, 1394, 1399, 1441, 1468, 1478, 1482, 1491, 1495, 1501, 1517, 1521, 1538, 1630, 1654, 2165, 2655, 2950, 2997, 3005, 3019, 3037, 3040, 3041, 3047, 3074, 3084, 3095, 3105, 3125, 3143, 3181, 3188, 3208, 3216, 3463, 3547
Zero-point energy: 209.4 kcal/mol
Entropy at 298.15 K (vibrations below 60 cm^-1 counted as 60): 597.2 J/(mol K)
Rotational constants (GHz): 0.642, 0.138, 0.124

40
C16H21NS2
H -2.12 -1.36 2.10
C -2.54 -3.89 -0.79
C 1.64 0.93 0.39
H 1.73 0.45 1.37
C -0.77 0.37 0.75
C 0.05 2.66 1.29
H -0.58 -0.52 -1.08
H 0.12 2.27 2.31
C 2.76 1.96 0.31
H -0.95 3.08 1.18
H -0.51 0.08 1.77
C 2.51 3.13 1.27
C -2.23 -2.06 1.28
C -1.72 -2.78 -0.96
H 3.81 1.48 -3.24
H 2.60 2.74 2.29
C -3.04 -3.18 1.44
H 0.97 4.53 1.81
H 1.77 0.14 -0.34
H 4.24 0.61 -1.75
H -3.55 -3.33 2.39
C 0.20 1.47 0.33
H 3.69 1.47 0.58
H -1.21 -2.63 -1.90
H -1.53 1.91 -1.22
C -1.55 -1.85 0.08
H 2.58 0.52 -2.40
H 1.02 4.15 0.09
C 3.45 1.16 -2.26
H 3.28 3.89 1.14
C 1.12 3.72 1.09
H -2.97 -6.29 -3.58
H -1.79 0.79 0.79
C -2.71 -4.82 -1.87
S -0.20 2.00 -1.39
N -0.69 -0.78 -0.11
H -3.84 -4.96 0.54
C -2.85 -5.60 -2.78
S 3.03 2.66 -1.35
C -3.21 -4.10 0.42

### C#Cc1cccc(NO)c1B(O)O[P@@](C)CS(N)(=O)=O, C10H14BN2O5PS

Vibrational wavenumbers, cm⁻¹: 32, 43, 50, 72, 88, 108, 114, 125, 139, 152, 160, 180, 209, 213, 219, 240, 256, 264, 273, 309, 346, 365, 368, 419, 435, 442, 454, 505, 509, 537, 545, 557, 564, 583, 607, 623, 646, 656, 665, 678, 703, 706, 737, 752, 772, 782, 792, 820, 841, 885, 906, 913, 924, 988, 1019, 1051, 1059, 1081, 1109, 1125, 1133, 1184, 1187, 1225, 1246, 1274, 1309, 1325, 1328, 1362, 1378, 1420, 1443, 1461, 1469, 1485, 1494, 1517, 1569, 1619, 1642, 2162, 3034, 3065, 3120, 3135, 3159, 3177, 3196, 3212, 3461, 3515, 3520, 3604, 3633, 3856
Zero-point energy: 156.7 kcal/mol
Entropy at 298.15 K (vibrations below 60 cm^-1 counted as 60): 623.0 J/(mol K)
Rotational constants (GHz): 0.539, 0.211, 0.190

34
C10H14BN2O5PS
O -0.26 0.19 -1.41
C 2.76 0.23 2.95
O 0.52 2.39 -1.14
C -0.32 -2.01 0.25
O -3.05 -0.50 -0.04
H -3.85 1.14 -2.45
C 1.41 0.52 3.07
H -2.00 0.78 0.70
H -0.93 1.65 2.82
H 4.41 -0.04 1.59
N -2.97 0.66 -2.30
H 4.12 0.29 -2.81
C -1.94 -1.76 -2.03
C 3.69 0.34 -1.84
H 0.94 0.52 4.05
H -1.07 -1.48 0.84
N -0.74 0.96 2.11
B 0.41 1.13 -0.64
H 3.35 0.03 3.83
H -0.57 -3.07 0.21
S -3.24 -0.71 -1.45
C 1.22 0.77 0.66
H 0.16 2.45 -2.03
H 0.66 -1.92 0.73
H -2.21 -2.76 -1.70
C 3.36 0.20 1.70
C 0.65 0.78 1.93
C 2.59 0.47 0.56
O -1.34 1.46 0.92
C 3.20 0.41 -0.73
P -0.19 -1.45 -1.48
O -4.49 -1.22 -1.90
H -2.26 1.24 -1.88
H -2.00 -1.73 -3.12

### C#Cc1cccc(OC(=O)c2cncnc2)c1CN, C14H11N3O2

Vibrational wavenumbers, cm⁻¹: 28, 33, 50, 79, 102, 122, 138, 151, 171, 173, 232, 302, 310, 328, 361, 384, 400, 413, 434, 453, 477, 548, 570, 582, 602, 632, 636, 665, 676, 731, 751, 754, 764, 801, 828, 866, 884, 925, 930, 951, 974, 991, 1009, 1033, 1055, 1089, 1106, 1112, 1158, 1172, 1182, 1199, 1210, 1220, 1259, 1261, 1316, 1324, 1371, 1372, 1402, 1446, 1468, 1484, 1499, 1504, 1606, 1619, 1635, 1649, 1667, 1795, 2162, 3066, 3112, 3195, 3197, 3197, 3201, 3207, 3218, 3459, 3499, 3584
Zero-point energy: 142.3 kcal/mol
Entropy at 298.15 K (vibrations below 60 cm^-1 counted as 60): 540.1 J/(mol K)
Rotational constants (GHz): 0.937, 0.201, 0.181

30
C14H11N3O2
C -0.35 1.07 -0.52
C 2.68 -0.52 0.73
N 4.48 -1.55 1.91
C 5.17 -1.44 0.78
H -1.32 -1.39 1.49
H -0.32 -1.57 -0.72
O 0.57 -0.07 1.72
C 1.29 -0.01 0.76
N -1.80 -1.84 0.72
C -2.70 0.86 -0.79
H 2.64 -1.15 2.78
C -1.35 -1.27 -0.54
H -3.79 2.69 -0.96
H 0.46 3.04 -0.47
H 3.14 -0.05 -1.33
C -3.88 0.06 -0.91
C -1.45 0.24 -0.63
C 3.50 -0.47 -0.40
C -0.44 2.45 -0.56
C -1.68 3.04 -0.72
H -1.94 -1.71 -1.35
H -2.79 -1.66 0.84
C -2.81 2.25 -0.83
H -5.76 -1.21 -1.10
H 6.18 -1.81 0.80
C -4.88 -0.62 -1.01
H -1.77 4.12 -0.75
O 0.94 0.53 -0.43
N 4.75 -0.93 -0.38
C 3.23 -1.08 1.88

### C#Cc1cccc(OC(F)(F)F)n1, C8H4F3NO

Vibrational wavenumbers, cm⁻¹: 35, 73, 92, 137, 170, 215, 325, 348, 358, 433, 469, 486, 522, 557, 623, 644, 649, 668, 671, 724, 742, 748, 818, 903, 909, 1006, 1007, 1012, 1098, 1167, 1238, 1244, 1256, 1278, 1288, 1329, 1464, 1483, 1627, 1639, 2175, 3204, 3225, 3231, 3462
Zero-point energy: 66.8 kcal/mol
Entropy at 298.15 K (vibrations below 60 cm^-1 counted as 60): 431.1 J/(mol K)
Rotational constants (GHz): 1.389, 0.556, 0.427

17
C8H4F3NO
C -1.69 -0.63 -1.38
C -0.56 1.12 -0.21
C -0.41 2.51 0.14
H -0.22 4.70 0.68
O 1.10 -1.92 0.47
C 2.11 -1.53 1.30
C -1.59 0.72 -1.05
F 2.78 -2.62 1.60
C 0.21 -1.00 -0.02
H -2.29 1.45 -1.44
F 2.94 -0.68 0.72
C -0.32 3.67 0.43
F 1.66 -0.99 2.42
H -0.80 -2.58 -1.07
N 0.34 0.27 0.30
H -2.48 -0.98 -2.03
C -0.78 -1.52 -0.86

### C#Cc1cccc(S(N)(=O)=O)c1, C8H7NO2S

Vibrational wavenumbers, cm⁻¹: 21, 105, 108, 145, 169, 209, 283, 310, 359, 372, 436, 446, 477, 508, 536, 558, 612, 622, 637, 665, 698, 698, 814, 848, 909, 928, 947, 1006, 1014, 1090, 1109, 1120, 1186, 1191, 1236, 1297, 1336, 1416, 1448, 1510, 1590, 1617, 1644, 2169, 3197, 3210, 3215, 3220, 3462, 3542, 3658
Zero-point energy: 85.6 kcal/mol
Entropy at 298.15 K (vibrations below 60 cm^-1 counted as 60): 433.8 J/(mol K)
Rotational constants (GHz): 1.672, 0.534, 0.440

19
C8H7NO2S
C -0.72 -0.47 -2.84
O 1.81 0.69 2.74
H -0.87 -1.40 -4.91
H -2.06 2.53 0.37
H 1.37 -2.46 2.31
C 0.42 0.25 0.62
H -2.23 1.49 -1.87
C 0.34 -0.33 -0.64
H 0.76 -1.42 3.49
S 1.63 -0.33 1.76
C -1.49 1.15 -1.17
C -0.62 0.11 -1.54
C -0.80 -0.97 -3.94
O 2.71 -0.86 1.00
C -0.44 1.28 1.00
H -0.33 1.73 1.97
N 0.89 -1.59 2.50
H 1.03 -1.11 -0.92
C -1.39 1.73 0.09